## Computed conformers (isolated molecules, atoms numbered as in the SMILES, hydrogens last, ±0.1 kcal/mol)

### C#C[C@]1(C(=O)OC)O[C@H](Cl)[C@H](SC)[C@H]1OC(F)(F)F

conformer: shape, ΔE (kcal/mol)
1: C2-C3-C4-O5 -156°; C3-C4-O6-C7 174°; C9-C11-S12-C13 153°; C11-C14-O15-C16 -140°; C14-O15-C16-F17 66°, 0.00
2: C2-C3-C4-O5 -155°; C3-C4-O6-C7 174°; C9-C11-S12-C13 -80°; C11-C14-O15-C16 -141°; C14-O15-C16-F17 65°, 1.27
3: C2-C3-C4-O5 -154°; C3-C4-O6-C7 174°; C9-C11-S12-C13 64°; C11-C14-O15-C16 -138°; C14-O15-C16-F17 -58°, 1.28

### C#C[C@]1(C(=O)OC)O[C@H](Cl)[C@H](SC)[C@@H]1OC(F)(F)F

1: C2-C3-C4-O5 141°; C3-C4-O6-C7 -175°; C9-C11-S12-C13 158°; C11-C14-O15-C16 130°; C14-O15-C16-F17 58°, 0.00
2: C2-C3-C4-O5 -158°; C3-C4-O6-C7 176°; C9-C11-S12-C13 158°; C11-C14-O15-C16 129°; C14-O15-C16-F17 58°, 0.77
3: C2-C3-C4-O5 -147°; C3-C4-O6-C7 177°; C9-C11-S12-C13 159°; C11-C14-O15-C16 128°; C14-O15-C16-F17 180°, 0.82
4: C2-C3-C4-O5 -169°; C3-C4-O6-C7 176°; C9-C11-S12-C13 72°; C11-C14-O15-C16 137°; C14-O15-C16-F17 174°, 1.54